# Conformers of CP(C)COC(=N)CC#N, computed (isolated molecules, atoms numbered as in the SMILES, hydrogens last, from a machine-learned potential, ±0.1 kcal/mol)

| conformer | shape | ΔE (kcal/mol) |
| --- | --- | --- |
| 1 | C1-P2-C4-O5 76°; P2-C4-O5-C6 179°; C4-O5-C6-N7 0°; O5-C6-C8-C9 -179° | 0.00 |
| 2 | C1-P2-C4-O5 -51°; P2-C4-O5-C6 -103°; C4-O5-C6-N7 -5°; O5-C6-C8-C9 -60° | 0.15 |
| 3 | C1-P2-C4-O5 50°; P2-C4-O5-C6 172°; C4-O5-C6-N7 3°; O5-C6-C8-C9 52° | 0.40 |